Acidities of O=Cc1cn[nH]n1 (computed, gas phase, 298.15 K, machine-learned potential, ±0.4 kcal/mol)

ion formed: atom, deprotonation enthalpy (kcal/mol)
O=Cc1cn[n-]n1: N, 330.5